**Bond lengths and angles (calculated, isolated molecules, atoms numbered as in the SMILES, hydrogens last)**

CC(=O)Oc1ccc(-c2ccc(C)cc2)cc1

| bond | length (Å) |
| --- | --- |
| C1-C2 | 1.498 |
| C2=O3 | 1.198 |
| C2-O4 | 1.363 |
| O4-C5 | 1.392 |
| C5:C6 | 1.385 |
| C6:C7 | 1.389 |
| C7:C8 | 1.396 |
| C8-C9 | 1.478 |
| C9:C10 | 1.396 |
| C10:C11 | 1.390 |
| C11:C12 | 1.393 |
| C12-C13 | 1.502 |
| C12:C14 | 1.395 |
| C14:C15 | 1.388 |
| C8:C16 | 1.398 |
| C16:C17 | 1.388 |
| C17:C5 | 1.387 |
| C15:C9 | 1.397 |

| angle | value (degrees) |
| --- | --- |
| C1-C2-O3 | 126.2 |
| C1-C2-O4 | 109.8 |
| O3-C2-O4 | 124.1 |
| C2-O4-C5 | 118.3 |
| O4-C5-C6 | 117.1 |
| O4-C5-C17 | 121.7 |
| C6-C5-C17 | 121.1 |
| C5-C6-C7 | 119.4 |
| C6-C7-C8 | 120.9 |
| C7-C8-C9 | 120.9 |
| C7-C8-C16 | 118.3 |
| C9-C8-C16 | 120.8 |
| C8-C9-C10 | 120.9 |
| C8-C9-C15 | 121.0 |

CS[C@@H](O)CC(=O)CC=O

| bond | length (Å) |
| --- | --- |
| C1-S2 | 1.800 |
| S2-C3 | 1.829 |
| C3-O4 | 1.397 |
| C3-C5 | 1.529 |
| C5-C6 | 1.514 |
| C6=O7 | 1.214 |
| C6-C8 | 1.509 |
| C8-C9 | 1.507 |
| C9=O10 | 1.206 |

| angle | value (degrees) |
| --- | --- |
| C1-S2-C3 | 98.5 |
| S2-C3-O4 | 113.1 |
| S2-C3-C5 | 107.3 |
| O4-C3-C5 | 112.7 |
| C3-C5-C6 | 110.8 |
| C5-C6-O7 | 120.9 |
| C5-C6-C8 | 118.4 |
| O7-C6-C8 | 120.6 |
| C6-C8-C9 | 112.9 |
| C8-C9-O10 | 124.0 |

CCO[C@@]12CCN[C@@H]1c1[nH]c(S(C)(=O)=O)nc1NCO2

| bond | length (Å) |
| --- | --- |
| C1-C2 | 1.509 |
| C2-O3 | 1.424 |
| O3-C4 | 1.408 |
| C4-C5 | 1.539 |
| C5-C6 | 1.529 |
| C6-N7 | 1.469 |
| N7-C8 | 1.468 |
| C8-C9 | 1.499 |
| C9:N10 | 1.374 |
| N10:C11 | 1.346 |
| C11-S12 | 1.752 |
| S12-C13 | 1.761 |
| S12=O14 | 1.428 |
| S12=O15 | 1.436 |
| C11:N16 | 1.319 |
| N16:C17 | 1.363 |
| C17-N18 | 1.385 |
| N18-C19 | 1.436 |
| C19-O20 | 1.415 |
| C8-C4 | 1.562 |
| C17:C9 | 1.384 |
| O20-C4 | 1.406 |

| angle | value (degrees) |
| --- | --- |
| C1-C2-O3 | 107.4 |
| C2-O3-C4 | 115.1 |
| O3-C4-C5 | 113.6 |
| O3-C4-C8 | 104.6 |
| O3-C4-O20 | 111.2 |
| C5-C4-C8 | 104.3 |
| C5-C4-O20 | 107.4 |
| C8-C4-O20 | 115.6 |
| C4-C5-C6 | 104.0 |
| C5-C6-N7 | 105.4 |
| C6-N7-C8 | 103.7 |
| N7-C8-C9 | 108.0 |
| N7-C8-C4 | 106.2 |
| C9-C8-C4 | 114.3 |

O=S(=O)(Nc1cc(B(O)O)ncc1O)c1cn[nH]n1

| bond | length (Å) |
| --- | --- |
| O1=S2 | 1.421 |
| S2=O3 | 1.419 |
| S2-N4 | 1.638 |
| N4-C5 | 1.401 |
| C5:C6 | 1.389 |
| C6:C7 | 1.395 |
| C7-B8 | 1.571 |
| B8-O9 | 1.359 |
| B8-O10 | 1.356 |
| C7:N11 | 1.347 |
| N11:C12 | 1.331 |
| C12:C13 | 1.386 |
| C13-O14 | 1.363 |
| S2-C15 | 1.749 |
| C15:C16 | 1.400 |
| C16:N17 | 1.331 |
| N17:N18 | 1.324 |
| N18:N19 | 1.315 |
| C13:C5 | 1.397 |
| N19:C15 | 1.334 |

| angle | value (degrees) |
| --- | --- |
| O1-S2-O3 | 122.4 |
| O1-S2-N4 | 109.0 |
| O1-S2-C15 | 104.9 |
| O3-S2-N4 | 104.9 |
| O3-S2-C15 | 109.8 |
| N4-S2-C15 | 104.5 |
| S2-N4-C5 | 124.1 |
| N4-C5-C6 | 125.2 |
| N4-C5-C13 | 117.2 |
| C6-C5-C13 | 117.6 |
| C5-C6-C7 | 119.4 |
| C6-C7-B8 | 123.0 |
| C6-C7-N11 | 122.5 |
| B8-C7-N11 | 114.5 |

OCc1nccnc1CC(F)F

| bond | length (Å) |
| --- | --- |
| O1-C2 | 1.401 |
| C2-C3 | 1.510 |
| C3:N4 | 1.328 |
| N4:C5 | 1.335 |
| C5:C6 | 1.384 |
| C6:N7 | 1.336 |
| N7:C8 | 1.331 |
| C8-C9 | 1.502 |
| C9-C10 | 1.509 |
| C10-F11 | 1.356 |
| C10-F12 | 1.362 |
| C8:C3 | 1.404 |

| angle | value (degrees) |
| --- | --- |
| O1-C2-C3 | 111.9 |
| C2-C3-N4 | 116.1 |
| C2-C3-C8 | 122.9 |
| N4-C3-C8 | 121.0 |
| C3-N4-C5 | 117.5 |
| N4-C5-C6 | 121.4 |
| C5-C6-N7 | 121.6 |
| C6-N7-C8 | 117.2 |
| N7-C8-C9 | 116.1 |
| N7-C8-C3 | 121.3 |
| C9-C8-C3 | 122.6 |
| C8-C9-C10 | 110.6 |
| C9-C10-F11 | 109.8 |
| C9-C10-F12 | 109.8 |

CC(=O)CC(O)(O)[SiH3]

| bond | length (Å) |
| --- | --- |
| C1-C2 | 1.497 |
| C2=O3 | 1.217 |
| C2-C4 | 1.517 |
| C4-C5 | 1.531 |
| C5-O6 | 1.400 |
| C5-O7 | 1.432 |
| C5-Si8 | 1.904 |

| angle | value (degrees) |
| --- | --- |
| C1-C2-O3 | 122.3 |
| C1-C2-C4 | 117.8 |
| O3-C2-C4 | 119.9 |
| C2-C4-C5 | 109.3 |
| C4-C5-O6 | 112.1 |
| C4-C5-O7 | 104.3 |
| C4-C5-Si8 | 113.1 |
| O6-C5-O7 | 110.7 |
| O6-C5-Si8 | 106.7 |
| O7-C5-Si8 | 110.0 |